Electron affinities of radicals (calculated, isolated molecules, 298.15 K, ±0.02 eV)

radical             anion                electron affinity (eV)
[O]C(=O)c1ncsn1     O=C([O-])c1ncsn1     3.760
[O]C(=O)c1nn[nH]n1  O=C([O-])c1nn[nH]n1  3.920
[O]C(=O)c1ncon1     O=C([O-])c1ncon1     4.005
[O]C(=O)c1ncn[nH]1  O=C([O-])c1ncn[nH]1  4.244
O=C(O)C1=NC=N[N]1   O=C(O)c1ncn[n-]1     4.347
O=C(O)C1=N[N]N=N1   O=C(O)c1nn[n-]n1     4.980